# Computed reaction enthalpies from bond strengths (isolated molecules, 298.15 K, bond dissociation enthalpies in kcal/mol, ±0.5 kcal/mol)

C#Cc1ccc(S)nn1 + hydrogen bromide (Br) → Sc1ccc(Br)nn1 + acetylene (C#C)
Broken: C-C in C#Cc1ccc(S)nn1 134.5, Br-H in hydrogen bromide (Br) 87.2
Formed: C-Br in Sc1ccc(Br)nn1 77.7, C-H in acetylene (C#C) 133.2
ΔH = 221.7 - 210.9 = 10.8 kcal/mol

C=Cc1ccc(F)nn1 + hydrogen peroxide (OO) → Oc1ccc(F)nn1 + vinyl alcohol (C=CO)
Broken: C-C in C=Cc1ccc(F)nn1 114.6, O-O in hydrogen peroxide (OO) 50.1
Formed: C-O in Oc1ccc(F)nn1 115.8, C-O in vinyl alcohol (C=CO) 109.7
ΔH = 164.7 - 225.5 = -60.8 kcal/mol

CC(C)c1cccnn1 + ammonia (N) → CC(C)c1ccc(N)nn1 + hydrogen ([H][H])
Broken: C-H in CC(C)c1cccnn1 108.9, N-H in ammonia (N) 107.2
Formed: C-N in CC(C)c1ccc(N)nn1 105.5, H-H in hydrogen ([H][H]) 104.1
ΔH = 216.1 - 209.6 = 6.5 kcal/mol